# Acidities of OC1CCCCC1F, computed (isolated molecules, 298.15 K, ±0.5 kcal/mol)

ion formed: atom; deprotonation enthalpy (kcal/mol)
[O-]C1CCCCC1F: O; 369.4